# Bond strengths of CP(C)C(O)(C#N)CC(N)=O, calculated (gas phase, 298.15 K, from a machine-learned potential, ±0.5 kcal/mol)

{"bond": "N-H", "radicals_formed": "CP(C)C(O)(C#N)CC([NH])=O + [H]", "bond_dissociation_enthalpy_kcal_per_mol": 114.4}
{"bond": "C-C", "radicals_formed": "CP(C)[C](O)CC(N)=O + [C]#N", "bond_dissociation_enthalpy_kcal_per_mol": 108.3}
{"bond": "C-N", "radicals_formed": "CP(C)C(O)(C#N)C[C]=O + [NH2]", "bond_dissociation_enthalpy_kcal_per_mol": 101.6}
{"bond": "C-H", "radicals_formed": "[CH2]P(C)C(O)(C#N)CC(N)=O + [H]", "bond_dissociation_enthalpy_kcal_per_mol": 99.4}
{"bond": "O-H", "radicals_formed": "CP(C)C([O])(C#N)CC(N)=O + [H]", "bond_dissociation_enthalpy_kcal_per_mol": 99.3}
{"bond": "C-H", "radicals_formed": "CP(C)C(O)(C#N)[CH]C(N)=O + [H]", "bond_dissociation_enthalpy_kcal_per_mol": 95.8}
{"bond": "C-C", "radicals_formed": "[CH2]C(O)(C#N)P(C)C + N[C]=O", "bond_dissociation_enthalpy_kcal_per_mol": 89.6}
{"bond": "C-O", "radicals_formed": "CP(C)[C](C#N)CC(N)=O + [OH]", "bond_dissociation_enthalpy_kcal_per_mol": 82.0}
{"bond": "C-P", "radicals_formed": "[CH3] + C[P]C(O)(C#N)CC(N)=O", "bond_dissociation_enthalpy_kcal_per_mol": 75.9}
{"bond": "C-C", "radicals_formed": "CP(C)[C](O)C#N + [CH2]C(N)=O", "bond_dissociation_enthalpy_kcal_per_mol": 74.4}
{"bond": "C-P", "radicals_formed": "C[P]C + N#C[C](O)CC(N)=O", "bond_dissociation_enthalpy_kcal_per_mol": 58.8}